Bond strengths of OCOO, calculated (isolated molecules, 298.15 K, some bonds left out, ±0.016 eV)

bond: radicals formed; bond dissociation enthalpy (eV)
C-O: [CH2]O + [O]O; 3.208
O-O: [O]CO + hydroxyl radical ([OH]); 1.886
O-H: [O]COO + hydrogen atom ([H]); 4.579
O-H: [O]OCO + hydrogen atom ([H]); 3.789